## Conformers (computed, isolated molecules, atoms numbered as in the SMILES, hydrogens last, ±0.4 kJ/mol)

### NS(=O)(=O)[C@@H]1CC[C@@]23CCC[C@@H]2NC[C@H]13

| conformer | shape | energy above the lowest (kJ/mol) |
| --- | --- | --- |
| 1 | H16-N1-S2-O3 2°; N1-S2-C5-C6 -63° | 0.00 |
| 2 | H16-N1-S2-O3 -4°; N1-S2-C5-C6 -176° | 4.47 |
| 3 | H16-N1-S2-O3 -5°; N1-S2-C5-C6 60° | 11.31 |

### NS(=O)(=O)[C@@H]1CC[C@@]23CCC[C@H]2NC[C@@H]13

| conformer | shape | energy above the lowest (kJ/mol) |
| --- | --- | --- |
| 1 | H16-N1-S2-O3 -131°; N1-S2-C5-C6 -62° | 0.00 |
| 2 | H16-N1-S2-O3 125°; N1-S2-C5-C6 -179° | 0.60 |
| 3 | H16-N1-S2-O3 -126°; N1-S2-C5-C6 62° | 0.89 |
| 4 | H16-N1-S2-O3 -6°; N1-S2-C5-C6 -177° | 3.68 |
| 5 | H16-N1-S2-O3 128°; N1-S2-C5-C6 -61° | 3.73 |

### CN(CC(F)F)N=O

| conformer | shape | energy above the lowest (kJ/mol) |
| --- | --- | --- |
| 1 | C1-N2-C3-C4 -98°; N2-C3-C4-F5 61°; C1-N2-N7-O8 178° | 0.00 |
| 2 | C1-N2-C3-C4 79°; N2-C3-C4-F5 -62°; C1-N2-N7-O8 0° | 2.54 |
| 3 | C1-N2-C3-C4 71°; N2-C3-C4-F5 55°; C1-N2-N7-O8 0° | 6.66 |
| 4 | C1-N2-C3-C4 81°; N2-C3-C4-F5 51°; C1-N2-N7-O8 179° | 8.67 |
| 5 | C1-N2-C3-C4 68°; N2-C3-C4-F5 64°; C1-N2-N7-O8 0° | 9.21 |